# Conformers, computed (gas phase, atoms numbered as in the SMILES, hydrogens last, from a machine-learned potential, ±0.1 kcal/mol)

## C1CC[C@@H]2SC[C@H]3CCCN[C@]32CC1

{"conformer": "1", "shape": "differs in other angles", "relative_energy_kcal_per_mol": 0.00}
{"conformer": "2", "shape": "differs in other angles", "relative_energy_kcal_per_mol": 0.78}
{"conformer": "3", "shape": "differs in other angles", "relative_energy_kcal_per_mol": 1.38}
{"conformer": "4", "shape": "C6 on C7 axial; C13 on C12 axial; C4 on C12 equatorial", "relative_energy_kcal_per_mol": 1.70}
{"conformer": "5", "shape": "differs in other angles", "relative_energy_kcal_per_mol": 3.26}

## O=C1NC(=O)[C@@H](C2CCC2)[C@@H]1CF

{"conformer": "1", "shape": "C4-C6-C7-C8 -173°; C6-C11-C12-F13 -54°", "relative_energy_kcal_per_mol": 0.00}
{"conformer": "2", "shape": "C4-C6-C7-C8 173°; C6-C11-C12-F13 -54°", "relative_energy_kcal_per_mol": 0.10}
{"conformer": "3", "shape": "C4-C6-C7-C8 49°; C6-C11-C12-F13 62°", "relative_energy_kcal_per_mol": 0.70}
{"conformer": "4", "shape": "C4-C6-C7-C8 -172°; C6-C11-C12-F13 64°", "relative_energy_kcal_per_mol": 1.04}
{"conformer": "5", "shape": "C4-C6-C7-C8 69°; C6-C11-C12-F13 -54°", "relative_energy_kcal_per_mol": 1.47}

## O=C(O[C@@H](CBr)C/C=C/S)/C(=N/O)c1nnns1

{"conformer": "1", "shape": "O1-C2-O3-C4 0°; C2-O3-C4-C5 153°; O3-C4-C5-Br6 -67°; O3-C4-C7-C8 -62°; C4-C7-C8-C9 109°", "relative_energy_kcal_per_mol": 0.00}
{"conformer": "2", "shape": "O1-C2-O3-C4 -3°; C2-O3-C4-C5 76°; O3-C4-C5-Br6 61°; O3-C4-C7-C8 67°; C4-C7-C8-C9 4°", "relative_energy_kcal_per_mol": 0.22}
{"conformer": "3", "shape": "O1-C2-O3-C4 -2°; C2-O3-C4-C5 122°; O3-C4-C5-Br6 -66°; O3-C4-C7-C8 56°; C4-C7-C8-C9 114°", "relative_energy_kcal_per_mol": 0.73}
{"conformer": "4", "shape": "O1-C2-O3-C4 5°; C2-O3-C4-C5 81°; O3-C4-C5-Br6 -174°; O3-C4-C7-C8 63°; C4-C7-C8-C9 117°", "relative_energy_kcal_per_mol": 1.04}
{"conformer": "5", "shape": "O1-C2-O3-C4 6°; C2-O3-C4-C5 82°; O3-C4-C5-Br6 -174°; O3-C4-C7-C8 63°; C4-C7-C8-C9 113°", "relative_energy_kcal_per_mol": 1.18}

## C=C/C=C/OCOC(F)(F)F

{"conformer": "1", "shape": "C1-C2-C3-C4 -180°; C3-C4-O5-C6 170°; C4-O5-C6-O7 -68°; O5-C6-O7-C8 -80°; C6-O7-C8-F9 -58°", "relative_energy_kcal_per_mol": 0.00}
{"conformer": "2", "shape": "C1-C2-C3-C4 179°; C3-C4-O5-C6 -7°; C4-O5-C6-O7 77°; O5-C6-O7-C8 -165°; C6-O7-C8-F9 -55°", "relative_energy_kcal_per_mol": 0.63}
{"conformer": "3", "shape": "C1-C2-C3-C4 180°; C3-C4-O5-C6 0°; C4-O5-C6-O7 178°; O5-C6-O7-C8 91°; C6-O7-C8-F9 -175°", "relative_energy_kcal_per_mol": 1.39}
{"conformer": "4", "shape": "C1-C2-C3-C4 37°; C3-C4-O5-C6 11°; C4-O5-C6-O7 -73°; O5-C6-O7-C8 -76°; C6-O7-C8-F9 68°", "relative_energy_kcal_per_mol": 2.15}
{"conformer": "5", "shape": "C1-C2-C3-C4 179°; C3-C4-O5-C6 -3°; C4-O5-C6-O7 103°; O5-C6-O7-C8 -84°; C6-O7-C8-F9 -50°", "relative_energy_kcal_per_mol": 2.32}

## C=C/C=C\OCOC(F)(F)F

{"conformer": "1", "shape": "C1-C2-C3-C4 -178°; C3-C4-O5-C6 -165°; C4-O5-C6-O7 69°; O5-C6-O7-C8 79°; C6-O7-C8-F9 177°", "relative_energy_kcal_per_mol": 0.00}
{"conformer": "2", "shape": "C1-C2-C3-C4 179°; C3-C4-O5-C6 170°; C4-O5-C6-O7 -73°; O5-C6-O7-C8 156°; C6-O7-C8-F9 -64°", "relative_energy_kcal_per_mol": 1.19}
{"conformer": "3", "shape": "C1-C2-C3-C4 179°; C3-C4-O5-C6 173°; C4-O5-C6-O7 -98°; O5-C6-O7-C8 93°; C6-O7-C8-F9 -62°", "relative_energy_kcal_per_mol": 1.31}
{"conformer": "4", "shape": "C1-C2-C3-C4 2°; C3-C4-O5-C6 -175°; C4-O5-C6-O7 70°; O5-C6-O7-C8 81°; C6-O7-C8-F9 -63°", "relative_energy_kcal_per_mol": 2.34}
{"conformer": "5", "shape": "C1-C2-C3-C4 179°; C3-C4-O5-C6 154°; C4-O5-C6-O7 150°; O5-C6-O7-C8 89°; C6-O7-C8-F9 -55°", "relative_energy_kcal_per_mol": 3.11}

## C#C[C@@]1(NC(=O)[C@@]23CCCC[C@H]2NCO3)Cc2ncc(C)nc21

{"conformer": "1", "shape": "C2-C3-N4-C5 -171°; C3-N4-C5-O6 -12°; N4-C5-C7-C8 111°; C5 on C7 axial; O15 on C7 equatorial; N13 on C12 equatorial", "relative_energy_kcal_per_mol": 0.00}
{"conformer": "2", "shape": "C2-C3-N4-C5 -172°; C3-N4-C5-O6 -10°; N4-C5-C7-C8 112°; C5 on C7 axial; O15 on C7 equatorial; N13 on C12 equatorial", "relative_energy_kcal_per_mol": 0.47}
{"conformer": "3", "shape": "C2-C3-N4-C5 67°; C3-N4-C5-O6 11°; N4-C5-C7-C8 114°; C5 on C7 axial; O15 on C7 equatorial; N13 on C12 equatorial", "relative_energy_kcal_per_mol": 1.26}
{"conformer": "4", "shape": "C2-C3-N4-C5 -175°; C3-N4-C5-O6 -4°; N4-C5-C7-C8 110°; C5 on C7 axial; O15 on C7 equatorial; N13 on C12 equatorial", "relative_energy_kcal_per_mol": 4.36}